## Reaction enthalpies from bond strengths, computed (gas phase, 298.15 K, bond dissociation enthalpies in kJ/mol, from a machine-learned potential, ±1.8 kJ/mol)

CCC=NCO + ammonia (N) -> NC=NCO + ethane (CC)
Broken: C-C in CCC=NCO 377.4, N-H in ammonia (N) 448.6
Formed: C-N in NC=NCO 414.3, C-H in ethane (CC) 422.8
ΔH = 826.0 - 837.1 = -11.1 kJ/mol